# Proton affinities (calculated, isolated molecules, 298.15 K, ±3 kJ/mol)

## CC(c1ccccc1)c1cn[nH]n1

ion formed: atom | proton affinity (kJ/mol)
CC(c1ccccc1)c1cn[nH][nH+]1: N | 878
CC(c1ccccc1)c1c[nH+][nH]n1: N | 860

## CC(c1ccccc1)c1cncnc1

CC(c1ccccc1)c1cnc[nH+]c1: N | 921

## CC(c1ccccc1N)N(C(=O)c1ncc[nH]1)C(F)F

CC(c1ccccc1N)N(C(=O)c1[nH]cc[nH+]1)C(F)F: N | 961
CC(c1ccccc1[NH3+])N(C(=O)c1ncc[nH]1)C(F)F: N | 952
CC(c1ccccc1N)N(C(=[OH+])c1ncc[nH]1)C(F)F: O | 914

## CC(c1ccccn1)c1ccnc2oc3ncncc3c12

CC(c1ccccn1)c1ccnc2oc3nc[nH+]cc3c12: N | 939
CC(c1cccc[nH+]1)c1ccnc2oc3ncncc3c12: N | 928
CC(c1ccccn1)c1cc[nH+]c2oc3ncncc3c12: N | 926
CC(c1ccccn1)c1ccnc2oc3[nH+]cncc3c12: N | 909

## CC(c1cccnc1)c1cnncc1C=NO

CC(c1cccnc1)c1cn[nH+]cc1C=NO: N | 945
CC(c1cccnc1)c1c[nH+]ncc1C=NO: N | 944
CC(c1ccc[nH+]c1)c1cnncc1C=NO: N | 937
CC(c1cccnc1)c1cnncc1C=[NH+]O: N | 848

## CC(c1ccn[nH]1)c1ccc(S)c(F)c1C(F)(F)F

CC(c1cc[nH+][nH]1)c1ccc(S)c(F)c1C(F)(F)F: N | 923
CC(c1ccn[nH]1)c1ccc([SH2+])c(F)c1C(F)(F)F: S | 762